# Conformers (calculated, gas phase, atoms numbered as in the SMILES, hydrogens last, machine-learned potential, ±0.1 kcal/mol)

## O=C(N[C@@H]1COC[C@H]2CCCSC[C@@H]21)OC(=O)[C@@H]1CCSC1

conformer: shape, relative energy (kcal/mol)
- 1: O1-C2-N3-C4 -7°; C2-N3-C4-C5 -80°; O1-C2-O15-C16 178°; C2-O15-C16-O17 3°; O15-C16-C18-C19 173°; N3 on C4 axial; C9 on C8 equatorial; C13 on C14 equatorial; hydrogen bond N3-H···O17 1.86 Å, 0.00
- 2: O1-C2-N3-C4 -2°; C2-N3-C4-C5 -138°; O1-C2-O15-C16 -178°; C2-O15-C16-O17 2°; O15-C16-C18-C19 -172°; N3 on C4 axial; C9 on C8 equatorial; C13 on C14 equatorial; hydrogen bond N3-H···O17 1.88 Å, 3.65
- 3: O1-C2-N3-C4 -3°; C2-N3-C4-C5 -138°; O1-C2-O15-C16 64°; C2-O15-C16-O17 17°; O15-C16-C18-C19 -170°; N3 on C4 axial; C9 on C8 equatorial; C13 on C14 equatorial, 4.70
- 4: O1-C2-N3-C4 -7°; C2-N3-C4-C5 -138°; O1-C2-O15-C16 -26°; C2-O15-C16-O17 148°; O15-C16-C18-C19 -57°; N3 on C4 axial; C9 on C8 equatorial; C13 on C14 equatorial, 5.24

## COc1cccc2c1[C@@](C#N)(OC)CCC2

- 1: C1-O2-C3-C4 -9°; C8-C9-O12-C13 -61°, 0.00
- 2: C1-O2-C3-C4 -5°; C8-C9-O12-C13 -172°, 1.20
- 3: C1-O2-C3-C4 69°; C8-C9-O12-C13 -171°, 2.41

## COCC[C@@H](N=O)C1CC1

- 1: C1-O2-C3-C4 -180°; O2-C3-C4-C5 -59°; C3-C4-C5-N6 -177°; C4-C5-N6-O7 -124°; C4-C5-C8-C9 94°, 0.00
- 2: C1-O2-C3-C4 -177°; O2-C3-C4-C5 63°; C3-C4-C5-N6 70°; C4-C5-N6-O7 -128°; C4-C5-C8-C9 91°, 0.06
- 3: C1-O2-C3-C4 -179°; O2-C3-C4-C5 58°; C3-C4-C5-N6 68°; C4-C5-N6-O7 16°; C4-C5-C8-C9 87°, 0.96
- 4: C1-O2-C3-C4 176°; O2-C3-C4-C5 -61°; C3-C4-C5-N6 78°; C4-C5-N6-O7 -134°; C4-C5-C8-C9 92°, 1.24
- 5: C1-O2-C3-C4 73°; O2-C3-C4-C5 59°; C3-C4-C5-N6 70°; C4-C5-N6-O7 -134°; C4-C5-C8-C9 94°, 1.68